## Conformers, calculated (isolated molecules, atoms numbered as in the SMILES, hydrogens last, ±0.4 kJ/mol)

### COC(CC(F)(F)F)(OC)C(C)=O

| conformer | shape | ΔE (kJ/mol) |
| --- | --- | --- |
| 1 | C1-O2-C3-C4 172°; O2-C3-C4-C5 174°; C3-C4-C5-F6 168°; O2-C3-O9-C10 -54°; O2-C3-C11-C12 -121° | 0.0 |
| 2 | C1-O2-C3-C4 70°; O2-C3-C4-C5 46°; C3-C4-C5-F6 44°; O2-C3-O9-C10 175°; O2-C3-C11-C12 25° | 9.5 |
| 3 | C1-O2-C3-C4 100°; O2-C3-C4-C5 -60°; C3-C4-C5-F6 67°; O2-C3-O9-C10 177°; O2-C3-C11-C12 42° | 19.8 |
| 4 | C1-O2-C3-C4 167°; O2-C3-C4-C5 66°; C3-C4-C5-F6 62°; O2-C3-O9-C10 64°; O2-C3-C11-C12 -18° | 20.8 |
| 5 | C1-O2-C3-C4 90°; O2-C3-C4-C5 -57°; C3-C4-C5-F6 -54°; O2-C3-O9-C10 -69°; O2-C3-C11-C12 -19° | 21.6 |

### Cc1ccccc1O[C@H]1NCC[C@H]1C(N)=O

| conformer | shape | ΔE (kJ/mol) |
| --- | --- | --- |
| 1 | C6-C7-O8-C9 6°; C7-O8-C9-N10 72°; C12-C13-C14-N15 -173°; C13-C14-N15-H31 -19° | 0.0 |
| 2 | C6-C7-O8-C9 -100°; C7-O8-C9-N10 67°; C12-C13-C14-N15 73°; C13-C14-N15-H31 178° | 3.2 |
| 3 | C6-C7-O8-C9 -17°; C7-O8-C9-N10 80°; C12-C13-C14-N15 -148°; C13-C14-N15-H31 -168° | 4.8 |
| 4 | C6-C7-O8-C9 112°; C7-O8-C9-N10 141°; C12-C13-C14-N15 -167°; C13-C14-N15-H31 -15° | 11.5 |

### Cc1ccccc1O[C@H]1NCC[C@@H]1C(N)=O

| conformer | shape | ΔE (kJ/mol) |
| --- | --- | --- |
| 1 | C6-C7-O8-C9 5°; C7-O8-C9-N10 168°; C12-C13-C14-N15 -62°; C13-C14-N15-H31 -11°; hydrogen bond N15-H···N10 2.23 Å | 0.0 |
| 2 | C6-C7-O8-C9 19°; C7-O8-C9-N10 63°; C12-C13-C14-N15 -70°; C13-C14-N15-H31 -5°; hydrogen bond N15-H···N10 2.16 Å | 0.4 |
| 3 | C6-C7-O8-C9 -96°; C7-O8-C9-N10 72°; C12-C13-C14-N15 -70°; C13-C14-N15-H31 -4°; hydrogen bond N15-H···N10 2.17 Å | 6.0 |
| 4 | C6-C7-O8-C9 3°; C7-O8-C9-N10 73°; C12-C13-C14-N15 66°; C13-C14-N15-H31 180° | 10.6 |

### N#C/C=C/C(=O)Cc1ccccc1

| conformer | shape | ΔE (kJ/mol) |
| --- | --- | --- |
| 1 | C3-C4-C5-O6 -3°; C4-C5-C7-C8 60°; C5-C7-C8-C9 64° | 0.0 |
| 2 | C3-C4-C5-O6 -176°; C4-C5-C7-C8 -72°; C5-C7-C8-C9 132° | 3.4 |
| 3 | C3-C4-C5-O6 2°; C4-C5-C7-C8 178°; C5-C7-C8-C9 82° | 5.6 |

### N#C/C=C\C(=O)Cc1ccccc1

| conformer | shape | ΔE (kJ/mol) |
| --- | --- | --- |
| 1 | C3-C4-C5-O6 158°; C4-C5-C7-C8 -69°; C5-C7-C8-C9 -53° | 0.0 |
| 2 | C3-C4-C5-O6 -1°; C4-C5-C7-C8 64°; C5-C7-C8-C9 57° | 4.6 |
| 3 | C3-C4-C5-O6 -4°; C4-C5-C7-C8 -58°; C5-C7-C8-C9 -62° | 4.6 |
| 4 | C3-C4-C5-O6 180°; C4-C5-C7-C8 180°; C5-C7-C8-C9 -89° | 5.6 |

### NC(=O)c1cc(Cc2cccc(Sc3cccnc3)c2)ccn1

| conformer | shape | ΔE (kJ/mol) |
| --- | --- | --- |
| 1 | H24-N1-C2-O3 179°; N1-C2-C4-C5 180°; C5-C6-C7-C8 -54°; C6-C7-C8-C9 -85°; C11-C12-S13-C14 159° | 0.0 |
| 2 | H24-N1-C2-O3 -3°; N1-C2-C4-C5 177°; C5-C6-C7-C8 7°; C6-C7-C8-C9 -101°; C11-C12-S13-C14 73° | 4.5 |
| 3 | H24-N1-C2-O3 179°; N1-C2-C4-C5 -179°; C5-C6-C7-C8 134°; C6-C7-C8-C9 -67°; C11-C12-S13-C14 -36° | 14.1 |
| 4 | H24-N1-C2-O3 -1°; N1-C2-C4-C5 179°; C5-C6-C7-C8 140°; C6-C7-C8-C9 110°; C11-C12-S13-C14 -36° | 14.6 |
| 5 | H24-N1-C2-O3 179°; N1-C2-C4-C5 -179°; C5-C6-C7-C8 -127°; C6-C7-C8-C9 -118°; C11-C12-S13-C14 7° | 15.1 |